Computed conformers (isolated molecules, atoms numbered as in the SMILES, hydrogens last, ±0.1 kcal/mol)

CC(C)(C)[C@H](c1cnsc1C(=O)O)[C@H](N)C(=O)O:

{"conformer": "1", "shape": "C1-C2-C5-C6 -76°; C2-C5-C6-C7 -73°; S9-C10-C11-O12 -166°; C10-C11-O13-H30 -178°; C2-C5-C14-N15 -164°; hydrogen bond O18-H···N15 1.85 Å", "delta_e_kcal_per_mol": 0.00}
{"conformer": "2", "shape": "C1-C2-C5-C6 -37°; C2-C5-C6-C7 -78°; S9-C10-C11-O12 172°; C10-C11-O13-H30 179°; C2-C5-C14-N15 -61°", "delta_e_kcal_per_mol": 0.66}
{"conformer": "3", "shape": "C1-C2-C5-C6 174°; C2-C5-C6-C7 -80°; S9-C10-C11-O12 -180°; C10-C11-O13-H30 -180°; C2-C5-C14-N15 54°", "delta_e_kcal_per_mol": 1.51}
{"conformer": "4", "shape": "C1-C2-C5-C6 -36°; C2-C5-C6-C7 -75°; S9-C10-C11-O12 -7°; C10-C11-O13-H30 179°; C2-C5-C14-N15 -59°", "delta_e_kcal_per_mol": 1.58}
{"conformer": "5", "shape": "C1-C2-C5-C6 174°; C2-C5-C6-C7 -78°; S9-C10-C11-O12 5°; C10-C11-O13-H30 179°; C2-C5-C14-N15 53°", "delta_e_kcal_per_mol": 2.57}

CC(C)(C)[C@H](c1cnsc1C(=O)O)[C@@H](N)C(=O)O:

{"conformer": "1", "shape": "C1-C2-C5-C6 51°; C2-C5-C6-C7 -75°; S9-C10-C11-O12 -7°; C10-C11-O13-H30 180°; C2-C5-C14-N15 60°; hydrogen bond N15-H···O17 2.15 Å", "delta_e_kcal_per_mol": 0.00}
{"conformer": "2", "shape": "C1-C2-C5-C6 -157°; C2-C5-C6-C7 -77°; S9-C10-C11-O12 175°; C10-C11-O13-H30 179°; C2-C5-C14-N15 -172°; hydrogen bond O18-H···N15 2.00 Å", "delta_e_kcal_per_mol": 0.06}
{"conformer": "3", "shape": "C1-C2-C5-C6 -43°; C2-C5-C6-C7 -77°; S9-C10-C11-O12 177°; C10-C11-O13-H30 180°; C2-C5-C14-N15 -179°", "delta_e_kcal_per_mol": 0.54}
{"conformer": "4", "shape": "C1-C2-C5-C6 -42°; C2-C5-C6-C7 -60°; S9-C10-C11-O12 -25°; C10-C11-O13-H30 176°; C2-C5-C14-N15 83°; hydrogen bond O18-H···N15 1.90 Å", "delta_e_kcal_per_mol": 1.21}
{"conformer": "5", "shape": "C1-C2-C5-C6 -62°; C2-C5-C6-C7 -79°; S9-C10-C11-O12 6°; C10-C11-O13-H30 179°; C2-C5-C14-N15 163°", "delta_e_kcal_per_mol": 1.31}

CC(C)(C)[C@]1(B(O)O)C[C@H](C#N)[C@H]2NCCC[C@H]21:

{"conformer": "1", "shape": "C1-C2-C5-B6 -68°; C2-C5-B6-O7 -165°; C5-B6-O7-H28 -17°; C5-B6-O8-H29 179°; C10 on C13 equatorial; C5 on C18 axial; hydrogen bond O7-H···N14 1.88 Å", "delta_e_kcal_per_mol": 0.00}
{"conformer": "2", "shape": "C1-C2-C5-B6 59°; C2-C5-B6-O7 46°; C5-B6-O7-H28 178°; C5-B6-O8-H29 -177°; C10 on C13 axial; C5 on C18 equatorial", "delta_e_kcal_per_mol": 5.86}
{"conformer": "3", "shape": "C1-C2-C5-B6 46°; C2-C5-B6-O7 62°; C5-B6-O7-H28 -178°; C5-B6-O8-H29 178°; C10 on C13 equatorial; C5 on C18 axial", "delta_e_kcal_per_mol": 6.60}
{"conformer": "4", "shape": "C1-C2-C5-B6 -62°; C2-C5-B6-O7 -135°; C5-B6-O7-H28 -177°; C5-B6-O8-H29 178°; C10 on C13 axial; C5 on C18 equatorial", "delta_e_kcal_per_mol": 7.32}

CC(C)(C)[C@]1(B(O)O)C[C@H](C#N)[C@@H]2NCCC[C@@H]21:

{"conformer": "1", "shape": "C1-C2-C5-B6 160°; C2-C5-B6-O7 -108°; C5-B6-O7-H28 179°; C5-B6-O8-H29 179°; C10 on C13 axial; C5 on C18 equatorial", "delta_e_kcal_per_mol": 0.00}
{"conformer": "2", "shape": "C1-C2-C5-B6 -77°; C2-C5-B6-O7 -107°; C5-B6-O7-H28 179°; C5-B6-O8-H29 180°; C10 on C13 axial; C5 on C18 equatorial", "delta_e_kcal_per_mol": 0.33}
{"conformer": "3", "shape": "C1-C2-C5-B6 45°; C2-C5-B6-O7 -109°; C5-B6-O7-H28 180°; C5-B6-O8-H29 180°", "delta_e_kcal_per_mol": 5.09}

CC(C)(C)[C@]1(B(O)O)C[C@@H](C#N)[C@H]2NCCC[C@@H]21:

{"conformer": "1", "shape": "C1-C2-C5-B6 -176°; C2-C5-B6-O7 -91°; C5-B6-O7-H28 -178°; C5-B6-O8-H29 0°; C10 on C13 equatorial; C5 on C18 equatorial", "delta_e_kcal_per_mol": 0.00}
{"conformer": "2", "shape": "C1-C2-C5-B6 65°; C2-C5-B6-O7 90°; C5-B6-O7-H28 178°; C5-B6-O8-H29 -177°; C10 on C13 equatorial; C5 on C18 equatorial", "delta_e_kcal_per_mol": 2.00}
{"conformer": "3", "shape": "C1-C2-C5-B6 -53°; C2-C5-B6-O7 -91°; C5-B6-O7-H28 -176°; C5-B6-O8-H29 177°; C10 on C13 equatorial; C5 on C18 equatorial", "delta_e_kcal_per_mol": 2.86}

CC(C)(C)[C@]1(B(O)O)CCC[C@H]1CO:

{"conformer": "1", "shape": "C1-C2-C5-B6 74°; C2-C5-B6-O7 -92°; C5-B6-O7-H24 -3°; C5-B6-O8-H25 -179°; C11-C12-C13-O14 49°; hydrogen bond O14-H···O8 1.83 Å", "delta_e_kcal_per_mol": 0.00}
{"conformer": "2", "shape": "C1-C2-C5-B6 49°; C2-C5-B6-O7 56°; C5-B6-O7-H24 -179°; C5-B6-O8-H25 -1°; C11-C12-C13-O14 -64°", "delta_e_kcal_per_mol": 0.33}
{"conformer": "3", "shape": "C1-C2-C5-B6 -164°; C2-C5-B6-O7 -55°; C5-B6-O7-H24 -177°; C5-B6-O8-H25 0°; C11-C12-C13-O14 -50°", "delta_e_kcal_per_mol": 2.36}
{"conformer": "4", "shape": "C1-C2-C5-B6 -75°; C2-C5-B6-O7 -111°; C5-B6-O7-H24 180°; C5-B6-O8-H25 -171°; C11-C12-C13-O14 53°; hydrogen bond O14-H···O8 2.08 Å", "delta_e_kcal_per_mol": 2.67}
{"conformer": "5", "shape": "C1-C2-C5-B6 -164°; C2-C5-B6-O7 -79°; C5-B6-O7-H24 179°; C5-B6-O8-H25 -179°; C11-C12-C13-O14 -62°", "delta_e_kcal_per_mol": 3.58}